## Calculated bond dissociation enthalpy by substituent (gas phase, 298.15 K, ±0.6 kcal/mol)

| substituent | molecule | product | bond dissociation enthalpy (kcal/mol) |
| --- | --- | --- | --- |
| nitro | NCNS(=O)(=O)C[N+](=O)[O-] | NC[N]S(=O)(=O)C[N+](=O)[O-] + [H] | 105.7 |
| formyl | NCNS(=O)(=O)CC=O | NC[N]S(=O)(=O)CC=O + [H] | 103.2 |
| hydroxy | NCNS(=O)(=O)CO | NC[N]S(=O)(=O)CO + [H] | 105.5 |
| chloro | NCNS(=O)(=O)CCl | NC[N]S(=O)(=O)CCl + [H] | 103.4 |
| cyano | N#CCS(=O)(=O)NCN | N#CCS(=O)(=O)[N]CN + [H] | 106.0 |
| vinyl | C=CCS(=O)(=O)NCN | C=CCS(=O)(=O)[N]CN + [H] | 102.3 |
| acetoxy | CC(=O)OCS(=O)(=O)NCN | CC(=O)OCS(=O)(=O)[N]CN + [H] | 105.4 |
| benzyl | NCNS(=O)(=O)CCc1ccccc1 | NC[N]S(=O)(=O)CCc1ccccc1 + [H] | 101.1 |

| substituent | molecule | product | bond dissociation enthalpy (kcal/mol) |
| --- | --- | --- | --- |
| carboxy | CCc1cc2cccc(C(=O)O)c2[nH]1 | CCc1cc2c[c]cc(C(=O)O)c2[nH]1 + [H] | 113.3 |
| mercapto | CCc1cc2cccc(S)c2[nH]1 | CCc1cc2c[c]cc(S)c2[nH]1 + [H] | 113.0 |
| methylsulfonyl | CCc1cc2cccc(S(C)(=O)=O)c2[nH]1 | CCc1cc2c[c]cc(S(C)(=O)=O)c2[nH]1 + [H] | 113.5 |
| carbamoyl | CCc1cc2cccc(C(N)=O)c2[nH]1 | CCc1cc2c[c]cc(C(N)=O)c2[nH]1 + [H] | 113.2 |
| methyl | CCc1cc2cccc(C)c2[nH]1 | CCc1cc2c[c]cc(C)c2[nH]1 + [H] | 112.7 |
| methylthio | CCc1cc2cccc(SC)c2[nH]1 | CCc1cc2c[c]cc(SC)c2[nH]1 + [H] | 112.9 |
| vinyl | C=Cc1cccc2cc(CC)[nH]c12 | C=Cc1c[c]cc2cc(CC)[nH]c12 + [H] | 113.0 |
| hydroxy | CCc1cc2cccc(O)c2[nH]1 | CCc1cc2c[c]cc(O)c2[nH]1 + [H] | 112.9 |

| substituent | molecule | product | bond dissociation enthalpy (kcal/mol) |
| --- | --- | --- | --- |
| trifluoromethyl | FC(F)(F)c1cccc(C2CC2)c1 | FC(F)(F)c1cc[c]c(C2CC2)c1 + [H] | 112.5 |
| isopropyl | CC(C)c1cccc(C2CC2)c1 | CC(C)c1cc[c]c(C2CC2)c1 + [H] | 112.3 |
| 2-hydroxyethyl | OCCc1cccc(C2CC2)c1 | OCCc1cc[c]c(C2CC2)c1 + [H] | 112.5 |
| carboxy | O=C(O)c1cccc(C2CC2)c1 | O=C(O)c1cc[c]c(C2CC2)c1 + [H] | 112.4 |
| methoxy | COc1cccc(C2CC2)c1 | COc1cc[c]c(C2CC2)c1 + [H] | 113.0 |
| cyano | N#Cc1cccc(C2CC2)c1 | N#Cc1cc[c]c(C2CC2)c1 + [H] | 112.5 |
| bromo | Brc1cccc(C2CC2)c1 | Brc1cc[c]c(C2CC2)c1 + [H] | 112.8 |
| cyclobutyl | c1cc(C2CCC2)cc(C2CC2)c1 | [c]1ccc(C2CCC2)cc1C1CC1 + [H] | 112.3 |